Computed bond strengths of NCC1CCNC1S(N)(=O)=O (isolated molecules, 298.15 K, machine-learned potential, ±2 kJ/mol)

bond,radicals formed,bond dissociation enthalpy (kJ/mol)
N-H,[NH]S(=O)(=O)C1NCCC1CN + [H],444
N-H,[NH]CC1CCNC1S(N)(=O)=O + [H],423
C-H,NCC1[CH]CNC1S(N)(=O)=O + [H],416
N-H,NCC1CC[N]C1S(N)(=O)=O + [H],402
C-H,NC[C]1CCNC1S(N)(=O)=O + [H],394
C-H,N[CH]C1CCNC1S(N)(=O)=O + [H],386
C-H,NCC1C[CH]NC1S(N)(=O)=O + [H],381
C-N,[NH2] + [CH2]C1CCNC1S(N)(=O)=O,368
C-H,NCC1CCN[C]1S(N)(=O)=O + [H],363
C-C,[CH2]N + NS(=O)(=O)C1[CH]CCN1,340
N-S,NCC1CCNC1[S](=O)=O + [NH2],303
C-S,NCC1[CH]NCC1 + N[S](=O)=O,296